# Geometry, calculated (gas phase, Å, at the energy minimum)

15
C3H7BrN2O2
Br 1.15 0.41 2.62
H -2.20 1.70 -1.84
H -2.23 -0.54 0.04
H 1.87 1.04 0.32
N -2.59 1.15 -1.09
C -1.78 0.04 -0.76
C 1.63 0.04 0.67
H -2.76 1.75 -0.30
H 2.38 -1.82 0.70
C 0.34 -0.49 0.09
O -0.47 0.49 -0.29
H 3.52 -0.63 0.96
H -1.62 -0.59 -1.63
N 2.67 -0.87 0.49
O 0.10 -1.67 0.01

Structure: NCOC(=O)[C@H](N)Br